# Bonds broken and formed, calculated (isolated molecules, 298.15 K, bond dissociation enthalpies in kJ/mol, ±1.9 kJ/mol)

chloromethylcyclopentane (ClCC1CCCC1) + hydrogen chloride (Cl) -> ClCC1CCC(Cl)C1 + hydrogen ([H][H])
Broken: C-H in chloromethylcyclopentane (ClCC1CCCC1) 402.5, Cl-H in hydrogen chloride (Cl) 431.1
Formed: C-Cl in ClCC1CCC(Cl)C1 350.2, H-H in hydrogen ([H][H]) 435.4
ΔH = 833.6 - 785.6 = 48.0 kJ/mol